Heats of reaction, computed (isolated molecules, 298.15 K, ±0.7 kcal/mol)

reaction: ΔH (kcal/mol) | Gibbs energy of reaction (kcal/mol)
- C#CCC(=O)C=CCBr + BrBr (bromine) → C#CCC(=O)C(Br)C(Br)CBr: -24.6 | -12.2
- C#CCC(=O)C=CCBr + N (ammonia) → C#CCC(=O)C=CCN + Br (hydrogen bromide): 4.1 | 4.5
- C#CCC(=O)C=CCC(=O)O + [H][H] (hydrogen) → C#CCC(O)C=CCC(=O)O: -14.6 | -5.6
- C#CCC(=O)C=CCC(=O)O + Cl (hydrogen chloride) → C#CCC(=O)CC(Cl)CC(=O)O: -14.0 | -2.7
- C#CCC(=O)C=CCC(C)=O + ClCl (chlorine) → C#CCC(=O)C=CCC(=O)CCl + Cl (hydrogen chloride): -24.3 | -23.3
- C#CCC(=O)C=CCC(C)=O + O (water) → C#CCC(=O)C=CCC(C)(O)O: -6.8 | 5.6
- C#CCC(=O)C=CCC(F)(F)F + [H][H] (hydrogen) → C#CCC(O)C=CCC(F)(F)F: -15.5 | -6.4
- C#CCC(=O)C=CCC(F)(F)F + BrBr (bromine) → C#CCC(=O)C(Br)C(Br)CC(F)(F)F: -22.9 | -10.6
- C#CCC(=O)C=CCC1CC1 + Br (hydrogen bromide) → C#CCC(=O)CC(Br)CC1CC1: -16.1 | -5.1
- C#CCC(=O)C=CCC1CC1 + C (methane) → C#CC (propyne) + CC(=O)C=CCC1CC1: 0.1 | -1.3
- C#CCC(=O)C=CCC=O + [H][H] (hydrogen) → C#CCC(=O)C=CCCO: -18.6 | -9.5
- C#CCC(=O)C=CCC=O + CN (methylamine) → C#CCC(C=CCC=O)=NC + O (water): -1.7 | -0.3
- C#CCC(=O)C=CCCC + Br (hydrogen bromide) → C#CCC(=O)C(Br)CCCC: -13.4 | -2.9
- C#CCC(=O)C=CCCC + O (water) → C#CCC(=O)CC(O)CCC: -10.3 | 1.0
- C#CCC(=O)C=CCCc1ccccc1 + O[N+](=O)[O-] (nitric acid) → C#CCC(=O)C=CCCc1ccc([N+](=O)[O-])cc1 + O (water): -30.5 | -28.5
- C#CCC(=O)C=CCCc1ccccc1 + C (methane) → C#CCC (ethylacetylene) + O=CC=CCCc1ccccc1: 6.7 | 3.9
- C#CCC(=O)C=CCN + ClCl (chlorine) → C#CC(Cl)C(=O)C=CCN + Cl (hydrogen chloride): -24.5 | -23.9
- C#CCC(=O)C=CCN + ClCl (chlorine) → C#CCC(=O)C=CC(N)Cl + Cl (hydrogen chloride): -33.7 | -32.7
- C#CCC(=O)C=CCOC + Br (hydrogen bromide) → C#CCC(=O)CC(Br)COC: -16.8 | -5.3
- C#CCC(=O)C=CCOC + O (water) → C#CCC(=O)C(O)CCOC: -10.4 | 1.9
- C#CCC(=O)C=CCS + C (methane) → C#CCC(=O)C=C + CCS: 5.8 | 3.8
- C#CCC(=O)C=CCS + [H][H] (hydrogen) → C#CCC(=O)CCCS: -28.0 | -19.4
- C#CCC(=O)C=CCS(C)(=O)=O + Br (hydrogen bromide) → C#CCC(=O)CC(Br)CS(C)(=O)=O: -15.7 | -3.9
- C#CCC(=O)C=CCS(C)(=O)=O + NO (hydroxylamine) → C#CCC(C=CCS(C)(=O)=O)=NO + O (water): -12.7 | -10.9